## Isomers of C13H17F3N2O3, calculated (gas phase, 298.15 K, from a machine-learned potential, ±0.3 kcal/mol)

{"isomer": "O=C(N[C@H]1CCCCCC[C@H]1OC(F)(F)F)c1ccon1", "relative_enthalpy_kcal_per_mol": 0.9}
{"isomer": "O=C(N[C@H]1CCCCCC[C@@H]1OC(F)(F)F)c1ccon1", "relative_enthalpy_kcal_per_mol": 0.0}